Isomers, calculated (isolated molecules, 298.15 K)

**C6H9NO2S2 (±0.02 eV)**

| isomer | enthalpy above the lowest of these (eV) |
| --- | --- |
| CS[C@H]1C(=O)NC(=O)[C@@H]1SC | 0.000 |
| COC(=O)CSSCCC#N | 0.792 |
| CCc1nc(S(C)(=O)=O)cs1 | 1.153 |
| CS(=O)(=O)[C@H]1SCC[C@@H]1C#N | 1.267 |
| CSc1[nH]ccc1S(C)(=O)=O | 1.291 |
| CS(=O)(=O)c1cscc1CN | 1.362 |
| CSc1ccc(S(C)(=O)=O)[nH]1 | 1.378 |
| CS(=O)(=O)c1ccc(CN)s1 | 1.454 |
| C[S@](=O)CC(=S)OCCC#N | 2.262 |
| C[S@](=O)c1ccc([S@](C)=O)[nH]1 | 2.638 |
| C#C[C@H]1CN[C@@H](S(C)(=O)=O)S1 | 3.176 |
| O=[N+]([O-])[C@]12CCSC[C@H]1SC2 | 3.731 |

**C8H6BrFO (±0.009 eV)**

| isomer | enthalpy above the lowest of these (eV) |
| --- | --- |
| Fc1ccc([C@H]2O[C@@H]2Br)cc1 | 0.000 |
| Fc1ccc([C@H]2O[C@H]2Br)cc1 | 0.037 |

**C17H24N2O2S (±0.014 eV)**

| isomer | enthalpy above the lowest of these (eV) |
| --- | --- |
| COC/C(=N\c1cccc2c1[C@H](CO)C2)[C@@]1(N)CCCCS1 | 0.000 |
| COC/C(=N\c1cccc2c1[C@H](CO)C2)[C@]1(N)CCCCS1 | 0.055 |
| COC/C(=N/c1cccc2c1[C@H](CO)C2)[C@]1(N)CCCCS1 | 0.264 |
| COC/C(=N/c1cccc2c1[C@H](CO)C2)[C@@]1(N)CCCCS1 | 0.301 |

**C12H20N2Si (±0.011 eV)**

| isomer | enthalpy above the lowest of these (eV) |
| --- | --- |
| C/N=C(\Cc1ccc(N)cc1)[Si](C)(C)C | 0.000 |
| C/N=C(/Cc1ccc(N)cc1)[Si](C)(C)C | 0.012 |